**Geometry and vibrations of c1ccc2c(c1)C[C@H]1NCCC[C@H]1CN2, C13H18N2 (calculated, isolated molecules, Å, at the energy minimum)**

Harmonic vibrations (cm^-1): 67, 94, 151, 167, 186, 279, 295, 308, 325, 366, 382, 438, 447, 483, 502, 540, 583, 589, 633, 647, 734, 764, 773, 774, 803, 818, 850, 870, 873, 894, 917, 943, 953, 976, 988, 994, 1017, 1031, 1054, 1068, 1117, 1132, 1146, 1150, 1172, 1173, 1197, 1221, 1224, 1241, 1278, 1285, 1288, 1315, 1318, 1330, 1346, 1351, 1371, 1381, 1387, 1393, 1406, 1420, 1464, 1480, 1485, 1490, 1499, 1502, 1511, 1514, 1541, 1638, 1655, 2974, 2988, 3012, 3028, 3033, 3038, 3045, 3065, 3068, 3082, 3090, 3098, 3162, 3172, 3190, 3206, 3499, 3563
Zero-point energy: 8.016 eV
Entropy at 298.15 K (vibrations below 60 cm^-1 counted as 60): 442.5 J/(mol K)
Rotational constants (GHz): 1.404, 0.407, 0.341

33
c1ccc2c(c1)C[C@H]1NCCC[C@H]1CN2
H 0.9681 2.1737 -2.2652
H 0.9333 -1.9412 0.6320
C 1.2053 1.2525 -1.7276
H -0.6643 -2.7879 2.0374
H -0.8624 2.6838 -0.7093
H 1.0029 0.3876 1.6148
N -1.6255 0.7615 -0.6586
H 0.3444 -1.2321 -0.8651
H -0.9205 1.9924 0.9137
C 0.3821 -1.0969 0.2182
H 3.2665 1.8154 -1.4727
H -3.0099 -3.0029 2.7823
C -1.0264 -1.1309 0.7414
C 3.0525 -0.2557 -0.9575
H 3.1345 0.6261 0.8638
H -2.4518 1.2159 -1.0170
C -3.3266 -0.3817 0.6621
H -4.7322 -1.4685 1.8600
H 2.5955 -1.1555 -1.3750
C -1.9990 -0.2457 0.2560
C -0.6952 1.7694 -0.1370
H 0.6276 0.4585 -2.2043
C 1.1802 0.1668 0.5584
C -1.4139 -2.1033 1.6613
C 2.6964 0.9488 -1.8224
C 0.7752 1.3970 -0.2697
H -4.0697 0.3045 0.2740
H 2.9897 0.7684 -2.8586
H 1.3340 2.2423 0.1532
C -3.6984 -1.3760 1.5585
C -2.7355 -2.2337 2.0748
N 2.6138 -0.1286 0.4317
H 4.1293 -0.4240 -0.9534